# Electron affinities of radicals (calculated, isolated molecules, 298.15 K, from a machine-learned potential, ±0.7 kcal/mol)

radical,anion,electron affinity (kcal/mol)
CCOc1cc(N[O])c([Si](C)(C)C)c2c[nH]nc12,CCOc1cc(N[O-])c([Si](C)(C)C)c2c[nH]nc12,28.4
CCOc1cc([N]O)c([Si](C)(C)C)c2c[nH]nc12,CCOc1cc([N-]O)c([Si](C)(C)C)c2c[nH]nc12,34.1
[CH2]C(=O)OCOCCl,[CH2-]C(=O)OCOCCl,52.7
CCOc1cc(NO)c([Si](C)(C)C)c2c1=N[N]C=2,CCOc1cc(NO)c([Si](C)(C)C)c2c[n-]nc12,63.8